Conformers of CC[C@H]1CC[C@H](Oc2cccc(P(C)C)c2)[C@H]2CSCC[C@@]2(O)N1 (calculated, isolated molecules, atoms numbered as in the SMILES, hydrogens last, ±0.4 kJ/mol)

conformer: shape | relative energy (kJ/mol)
- 1: C1-C2-C3-C4 175°; C5-C6-O7-C8 82°; C6-O7-C8-C9 -128°; C11-C12-P13-C14 23°; C21-C22-O23-H53 79°; C6 on C17 axial; O23 on C22 axial; N24 on C22 equatorial | 0.0
- 2: C1-C2-C3-C4 175°; C5-C6-O7-C8 -50°; C6-O7-C8-C9 -28°; C11-C12-P13-C14 -73°; C21-C22-O23-H53 78°; C6 on C17 axial; O23 on C22 axial; N24 on C22 equatorial | 13.9
- 3: C1-C2-C3-C4 179°; C5-C6-O7-C8 75°; C6-O7-C8-C9 1°; C11-C12-P13-C14 -48°; C21-C22-O23-H53 -73° | 14.5
- 4: C1-C2-C3-C4 175°; C5-C6-O7-C8 158°; C6-O7-C8-C9 176°; C11-C12-P13-C14 -7°; C21-C22-O23-H53 -146°; C6 on C17 equatorial; O23 on C22 equatorial; N24 on C22 axial | 14.9
- 5: C1-C2-C3-C4 -58°; C5-C6-O7-C8 76°; C6-O7-C8-C9 6°; C11-C12-P13-C14 20°; C21-C22-O23-H53 -73° | 21.4